Computed dissociation curves (isolated molecules, molecules kept rigid in the shapes that they have in contact, zero with the same shapes far apart, ±0.004 eV):

OC/C=C/CBr and C#N, O···H:

distance (Å): energy (eV)
1.61: -0.086
1.81: -0.211
2.01: -0.238
2.21: -0.224
2.41: -0.195
2.71: -0.151
3.01: -0.114
3.51: -0.073
4.01: -0.048
5.01: -0.024
6.01: -0.013
8.01: -0.006

CP(C)CCCl and C1CCOC1, Cl···H:

2.59: -0.136
2.79: -0.204
2.99: -0.220
3.19: -0.210
3.39: -0.190
3.69: -0.156
3.99: -0.123
4.49: -0.081
4.99: -0.054
5.99: -0.024
6.99: -0.012
8.99: -0.004

C[C@@H]1CO1 and CC(C)=O, O···C:

2.55: -0.149
2.75: -0.246
2.95: -0.269
3.15: -0.256
3.35: -0.228
3.65: -0.181
3.95: -0.139
4.45: -0.090
4.95: -0.059
5.95: -0.028
6.95: -0.016
8.95: -0.007